Acidities of C#CCSCOC, computed (gas phase, 298.15 K, ±0.4 kcal/mol)

| ion formed | atom | deprotonation enthalpy (kcal/mol) |
| --- | --- | --- |
| [C-]#CCSCOC | C | 370.0 |